Dissociation curves, computed (gas phase, molecules kept rigid in the shapes that they have in contact, zero with the same shapes far apart, machine-learned potential, ±0.4 kJ/mol):

**CC(C)[C@@H](C)Br and CNC(C)=O (N-methylacetamide), Br···H**

distance (Å): interaction energy (kJ/mol)
- 2.59: -13
- 2.79: -22
- 2.99: -24
- 3.19: -23
- 3.39: -20
- 3.69: -16
- 3.99: -12
- 4.49: -8
- 4.99: -5
- 5.99: -3
- 6.99: -2
- 8.99: -1

**CONC(N)=O and C#N (hydrogen cyanide), O···H**

- 1.57: -14
- 1.77: -28
- 1.97: -31
- 2.17: -29
- 2.37: -26
- 2.67: -21
- 2.97: -16
- 3.47: -11
- 3.97: -8
- 4.97: -4
- 5.97: -3
- 7.97: -1

**[Cl-] (chloride) and O=c1cc[nH]c(=O)[nH]1 (uracil), Cl···H**

- 1.65: -102
- 1.85: -133
- 2.05: -141
- 2.25: -136
- 2.45: -127
- 2.75: -110
- 3.05: -95
- 3.55: -74
- 4.05: -58
- 5.05: -39
- 6.05: -26
- 8.05: -15

**[SiH3]C1CCCC1 and CC(N)=O (acetamide), Si···C**

- 3.74: -7
- 3.94: -15
- 4.14: -16
- 4.34: -15
- 4.54: -14
- 4.84: -11
- 5.14: -8
- 5.64: -5
- 6.14: -3
- 7.14: -1
- 8.14: -1
- 10.14: 0

**CC[C@@H](Br)OC and NC=O (formamide), Br···H**

- 2.16: -17
- 2.36: -30
- 2.56: -33
- 2.76: -32
- 2.96: -28
- 3.26: -22
- 3.56: -17
- 4.06: -11
- 4.56: -8
- 5.56: -4
- 6.56: -2
- 8.56: -1

**FC(F)F (fluoroform) and O=c1cccc[nH]1 (2-pyridone), C···O**

- 2.67: -12
- 2.87: -27
- 3.07: -30
- 3.27: -29
- 3.47: -25
- 3.77: -19
- 4.07: -15
- 4.57: -9
- 5.07: -6
- 6.07: -3
- 7.07: -2
- 9.07: -1